Relaxed molecules, calculated positions (Å). Atoms in no particular order

atom x y z
H1 -0.780 0.894 2.506
H2 2.077 0.265 1.522
H3 0.808 1.561 -0.074
C4 -0.940 0.298 -0.131
H5 0.975 -3.364 0.995
C6 0.234 0.876 0.526
C7 0.679 -1.382 1.834
N8 -1.320 1.364 -3.610
H9 -0.401 -1.501 1.939
C10 0.144 1.169 2.014
H11 0.594 2.085 2.364
C12 -1.351 0.480 -1.395
H13 2.284 -2.232 0.658
C14 1.203 -2.325 0.759
C15 -0.667 1.315 -2.412
C16 1.015 0.056 1.542
H17 -2.099 0.768 -3.809
H18 -1.561 -0.344 0.486
H19 -0.864 1.839 -4.367
H20 0.760 -2.088 -0.209
H21 1.105 -1.650 2.803
O22 0.371 1.929 -2.232
H23 -2.262 -0.014 -1.709

Bonds of each atom but hydrogen, with their lengths:
C4: C6 1.464, C12 1.342, H18 1.086
C6: H3 1.076, C4 1.464, C10 1.519, C16 1.521
C7: H9 1.092, C14 1.523, C16 1.505, H21 1.092
N8: C15 1.365, H17 1.001, H19 1.003
C10: H1 1.082, C6 1.519, H11 1.079, C16 1.490
C12: C4 1.342, C15 1.483, H23 1.083
C14: H5 1.090, C7 1.523, H13 1.090, H20 1.091
C15: N8 1.365, C12 1.483, O22 1.219
C16: H2 1.083, C6 1.521, C7 1.505, C10 1.490
O22: C15 1.219

Double bonds: C4=C12, C15=O22

SMILES: CC[C@@H]1C[C@@H]1/C=C\C(N)=O

Atoms in the order of the SMILES: C14, C7, C16, C10, C6, C4, C12, C15, N8, O22

atom x y z
H1 -0.208 -3.582 -0.743
H2 -2.378 -0.692 -3.019
C3 -1.146 1.542 3.282
H4 -0.895 1.696 0.649
H5 3.586 2.198 -0.982
C6 -1.785 -0.957 -2.153
C7 -0.739 -0.293 -0.069
C8 -0.430 0.760 0.969
C9 3.187 1.811 -0.040
H10 -1.497 1.275 4.295
C11 1.076 1.007 1.103
C12 1.690 1.597 -0.157
H13 -2.539 -3.087 -3.583
H14 -0.811 -3.336 -3.801
H15 3.685 0.864 0.165
H16 -1.865 1.021 -1.330
H17 1.574 0.061 1.342
H18 -1.691 -4.295 -2.617
C19 -0.282 -1.605 0.074
H20 3.130 3.515 0.896
O21 3.546 2.663 1.039
O22 -0.903 2.693 3.010
C23 -0.571 -2.572 -0.880
H24 1.203 2.552 -0.383
C25 -1.326 -2.263 -2.013
C26 -1.495 0.012 -1.197
H27 1.500 0.940 -1.011
C28 -1.039 0.391 2.319
H29 1.257 1.681 1.939
H30 -2.054 -0.003 2.199
H31 0.307 -1.880 0.941
H32 -0.474 -0.407 2.810
C33 -1.611 -3.303 -3.059

Bonds of each atom but hydrogen, with their lengths:
C3: H10 1.105, O22 1.207, C28 1.505
C6: H2 1.083, C25 1.391, C26 1.392
C7: C8 1.511, C19 1.397, C26 1.392
C8: H4 1.093, C7 1.511, C11 1.532, C28 1.526
C9: H5 1.094, C12 1.517, H15 1.089, O21 1.421
C11: C8 1.532, C12 1.521, H17 1.095, H29 1.089
C12: C9 1.517, C11 1.521, H24 1.096, H27 1.094
C19: C7 1.397, C23 1.389, H31 1.084
O21: C9 1.421, H20 0.959
O22: C3 1.207
C23: H1 1.082, C19 1.389, C25 1.396
C25: C6 1.391, C23 1.396, C33 1.502
C26: C6 1.392, C7 1.392, H16 1.083
C28: C3 1.505, C8 1.526, H30 1.095, H32 1.094
C33: H13 1.087, H14 1.092, H18 1.089, C25 1.502

Double bond: C3=O22
Aromatic bonds: C6:C25, C6:C26, C7:C19, C7:C26, C19:C23, C23:C25

SMILES: Cc1ccc([C@@H](CC=O)CCCO)cc1

Atoms in the order of the SMILES: C33, C25, C23, C19, C7, C8, C28, C3, O22, C11, C12, C9, O21, C26, C6